Computed positions (Å) and forces (eV/Å, ±0.009), a distorted molecule. Atoms in the order of the SMILES, hydrogens last

COC(=O)[C@H](CB(O)O)N=O:

Energy above the relaxed shape: 4.62 eV

19
positions, forces
C 0.50 2.32 -2.37 2.90 6.49 6.25
O 1.03 1.69 -1.01 0.38 2.20 -3.32
C 0.19 0.91 -0.54 -7.14 -4.73 0.50
O -1.02 0.59 -1.02 5.74 2.36 1.30
C 0.60 0.20 0.75 2.34 2.89 1.62
C 0.55 -1.32 0.73 2.95 1.63 1.21
B -0.74 -2.05 0.91 -5.47 0.58 -3.90
O -2.05 -1.55 0.09 3.69 -2.32 3.29
O -0.75 -3.24 1.50 -4.28 -1.31 0.11
N -0.36 0.74 1.79 3.48 0.80 5.45
O 0.32 1.00 3.03 -3.14 -1.43 -6.38
H 1.46 3.00 -2.50 -2.15 -1.11 -0.18
H -0.36 3.03 -2.01 1.35 -2.07 -1.47
H 0.53 1.62 -3.06 -1.00 -3.35 -3.11
H 1.71 0.63 1.11 -2.78 -1.35 -1.07
H 1.15 -1.55 1.64 -0.10 -0.27 -0.37
H 1.20 -1.63 -0.10 -0.43 -0.32 -0.07
H -1.77 -0.72 -0.31 -0.06 0.26 -0.16
H -1.77 -3.58 1.42 3.70 1.04 0.31